Relaxed molecules, calculated positions (Å). Atoms in the order of the SMILES, hydrogens last

**CCC1=C[C@H](Cc2ccccc2)C1**

29
CCC1=C[C@H](Cc2ccccc2)C1
C 0.087 -3.126 -2.634
C -1.082 -2.160 -2.757
C -0.920 -0.949 -1.909
C 0.035 -0.496 -1.080
C -0.713 0.776 -0.731
C -1.132 0.950 0.724
C 0.051 1.186 1.621
C 0.719 0.117 2.218
C 1.848 0.329 3.002
C 2.328 1.620 3.200
C 1.669 2.694 2.611
C 0.542 2.476 1.827
C -1.825 0.248 -1.695
H 0.201 -3.461 -1.604
H 1.019 -2.645 -2.933
H -0.059 -4.002 -3.263
H -2.015 -2.660 -2.482
H -1.210 -1.849 -3.798
H 0.996 -0.881 -0.769
H -0.229 1.688 -1.088
H -1.666 0.052 1.044
H -1.826 1.790 0.798
H 0.347 -0.889 2.069
H 2.351 -0.512 3.460
H 3.204 1.786 3.811
H 2.033 3.700 2.762
H 0.032 3.316 1.374
H -2.774 0.035 -1.201
H -2.010 0.867 -2.574

Bonds of each atom but hydrogen, with their lengths:
C1: C2 1.521, H14 1.089, H15 1.091, H16 1.088
C2: C1 1.521, C3 1.487, H17 1.094, H18 1.094
C3: C2 1.487, C4 1.343, C13 1.516
C4: C3 1.343, C5 1.516, H19 1.081
C5: C4 1.516, C6 1.524, C13 1.564, H20 1.092
C6: C5 1.524, C7 1.503, H21 1.093, H22 1.092
C7: C6 1.503, C8 1.395, C12 1.396
C8: C7 1.395, C9 1.391, H23 1.083
C9: C8 1.391, C10 1.392, H24 1.082
C10: C9 1.392, C11 1.391, H25 1.081
C11: C10 1.391, C12 1.390, H26 1.080
C12: C7 1.396, C11 1.390, H27 1.082
C13: C3 1.516, C5 1.564, H28 1.091, H29 1.091

C5 [C@H]: H20, C6, C13 anticlockwise seen from C4

**C=CC/C=C\C=C\C(N)=O**

21
C=CC/C=C\C=C\C(N)=O
C 2.709 -3.256 -0.290
C 1.983 -2.140 -0.327
C 0.537 -2.058 0.077
C 0.367 -1.168 1.274
C -0.180 0.058 1.294
C -0.727 0.754 0.149
C -1.246 1.989 0.212
C -1.771 2.639 -1.014
N -2.267 3.894 -0.823
O -1.774 2.103 -2.107
H 3.747 -3.261 -0.586
H 2.277 -4.195 0.030
H 2.440 -1.211 -0.647
H 0.180 -3.060 0.319
H -0.058 -1.694 -0.760
H 0.767 -1.561 2.202
H -0.212 0.588 2.239
H -0.719 0.280 -0.824
H -1.286 2.530 1.151
H -2.189 4.362 0.058
H -2.580 4.406 -1.627

Bonds of each atom but hydrogen, with their lengths:
C1: C2 1.332, H11 1.079, H12 1.082
C2: C1 1.332, C3 1.504, H13 1.084
C3: C2 1.504, C4 1.501, H14 1.091, H15 1.090
C4: C3 1.501, C5 1.343, H16 1.084
C5: C4 1.343, C6 1.447, H17 1.084
C6: C5 1.447, C7 1.341, H18 1.082
C7: C6 1.341, C8 1.484, H19 1.084
C8: C7 1.484, N9 1.363, O10 1.217
N9: C8 1.363, H20 1.001, H21 1.003
O10: C8 1.217

C4=C5 Z: C3 and C6 on the same side
C6=C7 E: C5 and C8 on opposite sides

**O[C@H](/C=C/Cl)[C@@H]1CO1**

15
O[C@H](/C=C/Cl)[C@@H]1CO1
O 0.563 -1.212 0.864
C 0.697 0.136 0.483
C -0.450 0.936 1.012
C -1.440 0.389 1.706
Cl -2.770 1.316 2.299
C 0.772 0.260 -1.026
C 0.047 -0.661 -1.890
O 1.464 -0.814 -1.666
H 1.177 -1.706 0.309
H 1.629 0.550 0.891
H -0.450 1.999 0.803
H -1.483 -0.659 1.950
H 1.024 1.245 -1.402
H -0.565 -1.428 -1.437
H -0.214 -0.353 -2.893

Bonds of each atom but hydrogen, with their lengths:
O1: C2 1.407, H9 0.964
C2: O1 1.407, C3 1.495, C6 1.516, H10 1.098
C3: C2 1.495, C4 1.327, H11 1.083
C4: C3 1.327, Cl5 1.726, H12 1.077
Cl5: C4 1.726
C6: C2 1.516, C7 1.456, O8 1.429, H13 1.084
C7: C6 1.456, O8 1.443, H14 1.081, H15 1.081
O8: C6 1.429, C7 1.443

C2 [C@H]: H10, C3, C6 anticlockwise seen from O1
C3=C4 E: C2 and Cl5 on opposite sides